# Geometry and vibrations (computed, isolated molecules, Å, at the energy minimum)

## C=CCC(=O)/C=C(/O)[C@@H]1CO1, C8H10O3

Frequencies (harmonic, cm-1): 24, 43, 68, 86, 161, 184, 226, 266, 304, 358, 380, 409, 561, 613, 646, 663, 698, 770, 786, 849, 859, 912, 922, 939, 949, 971, 1022, 1030, 1082, 1094, 1158, 1165, 1172, 1242, 1265, 1280, 1292, 1324, 1351, 1391, 1455, 1471, 1477, 1528, 1669, 1689, 1741, 3051, 3115, 3124, 3144, 3159, 3200, 3222, 3232, 3238, 3648
Zero-point energy: 105.3 kcal/mol
Entropy at 298.15 K (vibrations below 60 cm^-1 counted as 60): 440.9 J/(mol K)
Rotational constants (GHz): 2.409, 0.554, 0.490

21
C=CCC(=O)/C=C(/O)[C@@H]1CO1
O 2.3573 -1.0975 -0.8902
O 3.6491 0.2944 0.8741
C 1.5280 -0.4797 -0.0356
H -2.7461 -0.0318 1.4705
H -3.6293 -0.1681 -2.5684
O -0.4451 0.8750 1.5593
C 0.1973 -0.6704 -0.1176
C -3.2376 -0.6176 -1.6677
H -2.7853 1.2097 -0.7548
C 3.0197 1.5184 0.4662
H 1.8008 0.4442 1.9464
H 3.2570 -0.8949 -0.5857
C -0.7555 0.0020 0.7618
C -2.7760 0.1291 -0.6664
C 2.2157 0.3973 0.9530
H 3.1974 2.3589 1.1217
H -0.1776 -1.3501 -0.8695
H -2.2777 -1.5110 0.5996
H 3.0575 1.7123 -0.5981
H -3.2417 -1.6981 -1.6067
C -2.2079 -0.4222 0.6081

## C=CCC(=O)/C=C(\O)[C@@H]1CO1, C8H10O3

Frequencies (harmonic, cm-1): 12, 52, 81, 105, 129, 161, 233, 272, 320, 374, 398, 465, 532, 590, 653, 702, 782, 822, 861, 895, 911, 939, 944, 952, 955, 974, 1024, 1036, 1093, 1100, 1159, 1171, 1180, 1219, 1268, 1275, 1312, 1321, 1385, 1430, 1456, 1476, 1481, 1527, 1654, 1686, 1699, 3058, 3117, 3118, 3145, 3160, 3165, 3165, 3220, 3235, 3239
Zero-point energy: 105.3 kcal/mol
Entropy at 298.15 K (vibrations below 60 cm^-1 counted as 60): 438.4 J/(mol K)
Rotational constants (GHz): 1.724, 0.639, 0.507

21
C=CCC(=O)/C=C(\O)[C@@H]1CO1
C 0.8656 -1.1711 1.0350
H -0.5140 0.6346 -3.1319
C 1.0789 0.2939 -0.8832
C 0.3540 -1.5621 2.3685
H 1.8994 -1.7333 -0.3989
H -1.4335 -2.4158 3.3405
H -1.7561 -1.5350 1.7505
H -2.5968 1.8238 -2.7181
C -0.5744 1.3767 -2.3444
C -1.7186 2.0198 -2.1208
H 1.0412 -2.1484 2.9663
O 1.6384 -2.0977 0.4893
O 1.8033 -0.5065 -1.4923
O -0.3948 -0.5817 3.0701
C 0.5602 0.0073 0.4321
C -1.0887 -1.7281 2.5803
H -0.0630 0.7160 0.9524
H 0.5198 2.3679 -0.8013
H -1.8018 2.7635 -1.3391
C 0.6812 1.5919 -1.5489
H 1.4997 1.8840 -2.2062

## C=CCC(=O)/C=C(\O)P(C)C, C8H13O2P

Frequencies (harmonic, cm-1): 19, 44, 66, 98, 114, 141, 184, 212, 225, 227, 261, 275, 342, 384, 407, 416, 557, 607, 651, 687, 718, 736, 798, 832, 852, 890, 914, 927, 937, 942, 945, 972, 982, 1021, 1110, 1151, 1204, 1270, 1301, 1316, 1328, 1332, 1383, 1442, 1454, 1467, 1470, 1471, 1476, 1484, 1617, 1661, 1693, 3034, 3038, 3041, 3106, 3125, 3127, 3132, 3143, 3146, 3149, 3157, 3235, 3238
Zero-point energy: 122.5 kcal/mol
Entropy at 298.15 K (vibrations below 60 cm^-1 counted as 60): 481.0 J/(mol K)
Rotational constants (GHz): 1.461, 0.537, 0.419

24
C=CCC(=O)/C=C(\O)P(C)C
H -2.2837 -0.4339 3.3742
O -0.0582 0.7856 2.4930
H -1.9519 -1.2396 -0.4490
H -2.0650 -1.6822 2.1303
C -0.5154 0.6201 1.2551
O 2.2639 0.8786 1.4590
H 2.4535 1.6528 -1.4289
H -2.3676 0.2969 -1.2439
C 1.7438 0.7272 0.3441
C -2.6100 -0.7765 2.3951
P -2.3407 0.5702 1.1765
C 2.3346 -0.4395 -1.8057
H 1.7089 -1.1787 -3.6769
C 0.3189 0.5785 0.1751
C -2.5768 -0.3486 -0.3928
H 2.5001 -1.4296 -1.3957
C 1.8973 -0.3142 -3.0575
H -3.6248 -0.6412 -0.4512
H -3.6759 -0.9952 2.4420
H 0.9302 0.8652 2.4084
C 2.6200 0.7146 -0.8938
H 1.7256 0.6607 -3.4954
H 3.6526 0.6988 -0.5468
H -0.0794 0.4300 -0.8151

## C=CCC(=O)/C=C(/O)SC, C7H10O2S

Frequencies (harmonic, cm-1): 17, 38, 70, 90, 118, 154, 187, 230, 250, 331, 377, 401, 450, 471, 572, 582, 643, 681, 742, 773, 840, 916, 938, 951, 970, 988, 1002, 1021, 1070, 1159, 1216, 1238, 1275, 1297, 1323, 1347, 1413, 1455, 1459, 1479, 1499, 1632, 1687, 1729, 3052, 3061, 3116, 3143, 3155, 3156, 3183, 3184, 3238, 3784
Zero-point energy: 98.9 kcal/mol
Entropy at 298.15 K (vibrations below 60 cm^-1 counted as 60): 453.0 J/(mol K)
Rotational constants (GHz): 1.840, 0.653, 0.565

20
C=CCC(=O)/C=C(/O)SC
S 2.9941 0.6631 -0.3210
H -3.5149 0.6559 0.0930
C -0.0657 -0.6343 -0.8477
H -0.6308 1.4694 -0.7702
O 0.7857 -1.5061 -0.9135
H 2.3165 -1.4466 0.6119
H 2.3387 3.0276 -0.4619
H 1.9987 -0.0860 1.7247
H -2.0643 -0.3142 -1.5838
H -1.6108 -2.0096 -1.2946
H 3.6640 -0.6564 1.4869
H -1.7508 -1.5903 1.2024
C -2.1485 -0.9048 0.4621
C 2.6970 -0.5140 1.0108
C -1.5441 -0.9941 -0.9076
C 1.4248 1.3772 -0.6143
O 1.4891 2.7204 -0.7958
H -3.4905 -0.0101 1.8166
C -3.0994 -0.0398 0.8102
C 0.2113 0.7927 -0.7082

## C=CCC(=O)/C=C(\O)SC, C7H10O2S

Frequencies (harmonic, cm-1): 17, 49, 79, 114, 138, 159, 169, 239, 276, 319, 388, 412, 482, 574, 610, 670, 733, 752, 775, 870, 928, 937, 954, 976, 984, 1001, 1026, 1048, 1102, 1147, 1207, 1254, 1311, 1318, 1342, 1364, 1456, 1471, 1472, 1478, 1488, 1630, 1639, 1693, 2685, 3048, 3069, 3111, 3145, 3166, 3174, 3175, 3231, 3239
Zero-point energy: 98.8 kcal/mol
Entropy at 298.15 K (vibrations below 60 cm^-1 counted as 60): 444.7 J/(mol K)
Rotational constants (GHz): 2.842, 0.487, 0.445

20
C=CCC(=O)/C=C(\O)SC
H -1.6891 -3.2690 3.6858
H -1.2258 2.5167 -2.9766
H -0.1975 2.5274 -0.7872
S -1.5862 -1.3575 2.3454
O 1.7883 -0.0198 -0.3022
O 0.7883 -1.6269 1.2922
C -0.3499 0.3113 0.5975
H 1.5742 2.5041 -0.8746
H -1.2356 0.9231 0.6470
C 0.6671 1.9290 -1.0703
C -0.2692 -0.8511 1.3274
H -0.4046 1.6266 -4.3724
H 1.4226 -1.1536 0.6457
C 0.5995 1.5646 -2.5245
C -0.9195 -2.8876 3.0201
H -0.7268 -3.6029 2.2276
C -0.3964 1.9201 -3.3330
C 0.7523 0.6771 -0.2285
H 1.4181 0.9618 -2.8976
H -0.0101 -2.6934 3.5783